# Geometry (calculated, isolated molecules, Å, at the energy minimum)

## C1C[C@@H]2C[C@@H]3CC[C@@H]3C[C@H]2CN1, C11H19N

Rotational constants (GHz): 2.061, 0.637, 0.538

31
C1C[C@@H]2C[C@@H]3CC[C@@H]3C[C@H]2CN1 C11H19N
C -2.18 2.26 -0.38
C -0.96 1.77 -1.14
C -0.04 0.95 -0.24
C 1.12 0.35 -1.03
C 2.10 -0.43 -0.15
C 2.62 -1.71 -0.84
C 1.45 -2.48 -0.19
C 1.38 -1.35 0.87
C 0.06 -0.90 1.45
C -0.83 -0.16 0.45
C -2.06 0.41 1.14
N -2.89 1.12 0.17
H -2.85 2.81 -1.05
H -1.85 2.96 0.40
H -1.29 1.15 -1.98
H -0.41 2.62 -1.56
H 0.36 1.61 0.54
H 1.65 1.12 -1.58
H 0.69 -0.32 -1.78
H 2.84 0.25 0.27
H 2.69 -1.69 -1.93
H 3.58 -2.02 -0.43
H 0.57 -2.49 -0.83
H 1.65 -3.49 0.16
H 2.08 -1.60 1.67
H 0.26 -0.21 2.29
H -0.48 -1.75 1.88
H -1.17 -0.86 -0.32
H -2.65 -0.40 1.58
H -1.73 1.06 1.96
H -3.74 1.43 0.61

## N#CCCc1cccc(-c2ccc(C#N)cc2)c1, C16H12N2

Rotational constants (GHz): 0.851, 0.218, 0.179

30
N#CCCc1cccc(-c2ccc(C#N)cc2)c1 C16H12N2
N 1.18 3.36 0.32
C 0.53 3.48 -0.63
C -0.33 3.59 -1.81
C -1.53 2.63 -1.73
C -1.09 1.19 -1.69
C -1.02 0.43 -2.86
C -0.56 -0.88 -2.83
C -0.15 -1.44 -1.63
C -0.20 -0.70 -0.44
C 0.27 -1.26 0.84
C 0.04 -2.60 1.16
C 0.49 -3.13 2.36
C 1.18 -2.32 3.26
C 1.64 -2.86 4.50
N 2.01 -3.31 5.50
C 1.41 -0.98 2.95
C 0.96 -0.46 1.75
C -0.69 0.61 -0.49
H -0.67 4.62 -1.89
H 0.27 3.37 -2.69
H -2.11 2.87 -0.84
H -2.16 2.81 -2.60
H -1.34 0.87 -3.80
H -0.51 -1.45 -3.74
H 0.25 -2.45 -1.61
H -0.51 -3.23 0.47
H 0.31 -4.17 2.60
H 1.95 -0.35 3.65
H 1.16 0.58 1.51
H -0.76 1.18 0.42

## FC(F)(F)[C@@H]1CCS[C@@H]2OCC[C@]21CCCc1cncnc1, C15H19F3N2OS

Rotational constants (GHz): 0.363, 0.205, 0.190

41
FC(F)(F)[C@@H]1CCS[C@@H]2OCC[C@]21CCCc1cncnc1 C15H19F3N2OS
F 0.49 2.12 0.24
C -0.06 1.89 1.44
F -1.34 2.27 1.37
F 0.54 2.73 2.31
C 0.09 0.45 1.90
C 1.58 0.07 1.87
C 1.87 -1.30 2.46
S 1.03 -2.66 1.61
C -0.59 -1.91 1.87
O -1.62 -2.75 1.42
C -2.76 -1.90 1.18
C -2.30 -0.46 1.42
C -0.79 -0.57 1.16
C -0.49 -0.72 -0.35
C -1.32 0.13 -1.31
C -0.76 0.05 -2.73
C 0.59 0.69 -2.86
C 1.77 -0.04 -2.86
N 2.98 0.53 -2.91
C 2.99 1.86 -2.96
N 1.94 2.67 -2.99
C 0.75 2.07 -2.93
H -0.24 0.47 2.94
H 1.96 0.11 0.84
H 2.14 0.82 2.44
H 1.60 -1.33 3.51
H 2.94 -1.52 2.39
H -0.68 -1.74 2.96
H -3.57 -2.20 1.84
H -3.08 -2.07 0.14
H -2.82 0.25 0.79
H -2.48 -0.18 2.46
H 0.57 -0.51 -0.52
H -0.63 -1.77 -0.61
H -2.35 -0.23 -1.33
H -1.35 1.17 -1.00
H -1.46 0.55 -3.42
H -0.70 -0.99 -3.04
H 1.75 -1.12 -2.81
H 3.97 2.33 -3.00
H -0.12 2.73 -2.94

## O/N=C\c1cnc2c(Cc3cccc4ccccc34)cccc2c1, C21H16N2O

Rotational constants (GHz): 0.610, 0.109, 0.106

40
O/N=C\c1cnc2c(Cc3cccc4ccccc34)cccc2c1 C21H16N2O
O 1.59 6.20 1.98
N 0.64 6.68 1.08
C -0.06 5.74 0.54
C -0.04 4.29 0.69
C -0.99 3.58 -0.09
N -1.13 2.28 -0.11
C -0.31 1.54 0.68
C -0.45 0.12 0.67
C -1.53 -0.50 -0.20
C -1.38 -1.98 -0.41
C -2.21 -2.86 0.24
C -2.10 -4.25 0.07
C -1.13 -4.76 -0.76
C -0.25 -3.90 -1.45
C 0.75 -4.41 -2.31
C 1.60 -3.56 -2.97
C 1.49 -2.17 -2.80
C 0.53 -1.64 -1.97
C -0.37 -2.49 -1.27
C 0.38 -0.63 1.47
C 1.36 -0.03 2.29
C 1.51 1.33 2.32
C 0.67 2.14 1.51
C 0.79 3.55 1.50
H 2.02 7.01 2.27
H -0.79 6.14 -0.15
H -1.65 4.14 -0.74
H -1.55 0.03 -1.15
H -2.50 -0.29 0.26
H -2.98 -2.47 0.90
H -2.77 -4.91 0.60
H -1.03 -5.83 -0.90
H 0.83 -5.48 -2.44
H 2.36 -3.96 -3.63
H 2.16 -1.50 -3.33
H 0.46 -0.57 -1.85
H 0.29 -1.71 1.46
H 1.99 -0.66 2.90
H 2.25 1.80 2.95
H 1.53 4.02 2.13

## CO[C@@](N)(O)C[C@@H]1CO1, C5H11NO3

Rotational constants (GHz): 3.115, 1.014, 0.964

20
CO[C@@](N)(O)C[C@@H]1CO1 C5H11NO3
C 0.09 -1.34 -2.37
O -0.13 -1.07 -0.99
C -0.40 0.27 -0.68
N 0.76 1.07 -1.01
O -1.49 0.78 -1.40
C -0.82 0.26 0.78
C 0.23 -0.33 1.67
C 0.47 0.17 3.02
O 1.36 0.50 1.96
H 0.92 -0.75 -2.76
H -0.81 -1.16 -2.95
H 0.34 -2.40 -2.43
H 0.59 2.02 -0.70
H 1.56 0.73 -0.48
H -1.14 1.10 -2.24
H -1.74 -0.31 0.86
H -1.02 1.29 1.09
H 0.49 -1.36 1.46
H -0.13 1.00 3.38
H 0.88 -0.48 3.78

## C[Si](C)(C)CC[C@@H](Br)CCl, C7H16BrClSi

Rotational constants (GHz): 0.741, 0.374, 0.277

26
C[Si](C)(C)CC[C@@H](Br)CCl C7H16BrClSi
C 1.80 1.72 0.40
Si 0.38 0.80 1.19
C 1.04 -0.43 2.43
C -0.76 2.01 2.05
C -0.60 -0.10 -0.14
C 0.23 -1.09 -0.95
C -0.55 -1.91 -1.96
Br -1.73 -3.18 -1.05
C -1.44 -1.12 -2.89
Cl -0.47 0.03 -3.85
H 1.44 2.42 -0.35
H 2.36 2.28 1.14
H 2.49 1.03 -0.09
H 1.57 0.08 3.24
H 0.23 -1.01 2.88
H 1.73 -1.14 1.97
H -1.16 2.74 1.34
H -0.23 2.55 2.83
H -1.60 1.50 2.51
H -1.03 0.66 -0.80
H -1.44 -0.62 0.34
H 1.00 -0.55 -1.51
H 0.75 -1.79 -0.29
H 0.12 -2.54 -2.54
H -1.95 -1.77 -3.60
H -2.18 -0.54 -2.34